# Acidities (calculated, gas phase, 298.15 K, ±0.02 eV)

## COC(=O)CC(=S)OC

ion formed	atom	deprotonation enthalpy (eV)
COC(=O)[CH-]C(=S)OC	C	14.660

## COC(=O)CC(=S)OCc1ccc(Cl)cc1

ion formed	atom	deprotonation enthalpy (eV)
COC(=O)[CH-]C(=S)OCc1ccc(Cl)cc1	C	14.351

## COC(=O)COC(C)=S

ion formed	atom	deprotonation enthalpy (eV)
COC(=O)[CH-]OC(C)=S	C	15.551

## COC(=S)CB(O)O

ion formed	atom	deprotonation enthalpy (eV)
COC(=S)CB([O-])O	O	15.348

## COC(=S)CC(=O)O

ion formed	atom	deprotonation enthalpy (eV)
COC(=S)[CH-]C(=O)O	C	14.568
COC(=S)CC(=O)[O-]	O	14.582